**Conformers (computed, isolated molecules, atoms numbered as in the SMILES, hydrogens last, from a machine-learned potential, ±0.1 kcal/mol)**

CCO[C@]12CCC[C@H](C#Cc3nnns3)[C@@]1(F)[C@H]2CC

{"conformer": "1", "shape": "C1-C2-O3-C4 174°; C2-O3-C4-C5 71°; C16-C18-C19-C20 164°", "delta_e_kcal_per_mol": 0.00}
{"conformer": "2", "shape": "C1-C2-O3-C4 176°; C2-O3-C4-C5 71°; C16-C18-C19-C20 163°", "delta_e_kcal_per_mol": 0.04}
{"conformer": "3", "shape": "C1-C2-O3-C4 177°; C2-O3-C4-C5 71°; C16-C18-C19-C20 -72°", "delta_e_kcal_per_mol": 0.18}
{"conformer": "4", "shape": "C1-C2-O3-C4 179°; C2-O3-C4-C5 -76°; C16-C18-C19-C20 164°", "delta_e_kcal_per_mol": 1.37}
{"conformer": "5", "shape": "C1-C2-O3-C4 -180°; C2-O3-C4-C5 -76°; C16-C18-C19-C20 163°", "delta_e_kcal_per_mol": 1.39}

CCO[C@]12CCC[C@H](C#Cc3nnns3)[C@@]1(F)[C@@H]2CC

{"conformer": "1", "shape": "C1-C2-O3-C4 -180°; C2-O3-C4-C5 74°; C16-C18-C19-C20 -152°", "delta_e_kcal_per_mol": 0.00}
{"conformer": "2", "shape": "C1-C2-O3-C4 178°; C2-O3-C4-C5 74°; C16-C18-C19-C20 81°", "delta_e_kcal_per_mol": 0.20}
{"conformer": "3", "shape": "C1-C2-O3-C4 167°; C2-O3-C4-C5 73°; C16-C18-C19-C20 -152°", "delta_e_kcal_per_mol": 1.73}
{"conformer": "4", "shape": "C1-C2-O3-C4 -71°; C2-O3-C4-C5 87°; C16-C18-C19-C20 81°", "delta_e_kcal_per_mol": 2.13}
{"conformer": "5", "shape": "C1-C2-O3-C4 166°; C2-O3-C4-C5 73°; C16-C18-C19-C20 81°", "delta_e_kcal_per_mol": 2.25}